## Computed conformers (gas phase, atoms numbered as in the SMILES, hydrogens last, ±0.004 eV)

### CC(=O)C[C@](N)(O)OC(F)(F)F

conformer: shape, energy above the lowest (eV)
1: C1-C2-C4-C5 151°; C2-C4-C5-N6 180°; C4-C5-N6-H18 -67°; C4-C5-O7-H20 -45°; C4-C5-O8-C9 158°; hydrogen bond O7-H···O3 1.87 Å, 0.000
2: C1-C2-C4-C5 -135°; C2-C4-C5-N6 66°; C4-C5-N6-H18 -171°; C4-C5-O7-H20 36°; C4-C5-O8-C9 86°; hydrogen bond O7-H···O3 1.84 Å, 0.034
3: C1-C2-C4-C5 -140°; C2-C4-C5-N6 65°; C4-C5-N6-H18 -170°; C4-C5-O7-H20 42°; C4-C5-O8-C9 161°; hydrogen bond O7-H···O3 1.85 Å, 0.041
4: C1-C2-C4-C5 158°; C2-C4-C5-N6 178°; C4-C5-N6-H18 -65°; C4-C5-O7-H20 -49°; C4-C5-O8-C9 -41°; hydrogen bond O7-H···O3 1.87 Å, 0.041
5: C1-C2-C4-C5 -119°; C2-C4-C5-N6 -62°; C4-C5-N6-H18 -69°; C4-C5-O7-H20 173°; C4-C5-O8-C9 -170°; hydrogen bond N6-H···O3 2.24 Å, 0.045

### CC(C)(C)[C@]1([C@H](O)c2ccccc2)CNCC[C@H](O)C1

1: C1-C2-C5-C6 167°; C2-C5-C6-O7 -82°; C5-C6-O7-H31 179°; C5-C6-C8-C9 91°; C17-C18-O19-H45 169°, 0.000
2: C1-C2-C5-C6 -74°; C2-C5-C6-O7 -80°; C5-C6-O7-H31 -178°; C5-C6-C8-C9 -90°; C17-C18-O19-H45 56°, 0.032
3: C1-C2-C5-C6 47°; C2-C5-C6-O7 -80°; C5-C6-O7-H31 -175°; C5-C6-C8-C9 -91°; C17-C18-O19-H45 -61°, 0.052
4: C1-C2-C5-C6 -63°; C2-C5-C6-O7 170°; C5-C6-O7-H31 52°; C5-C6-C8-C9 -111°; C17-C18-O19-H45 176°; hydrogen bond O7-H···N15 1.81 Å, 0.074
5: C1-C2-C5-C6 -79°; C2-C5-C6-O7 -172°; C5-C6-O7-H31 -170°; C5-C6-C8-C9 -113°; C17-C18-O19-H45 -62°, 0.101

### CC(C)(C)[C@]1([C@@H](O)c2ccccc2)CNCC[C@H](O)C1

1: C1-C2-C5-C6 -47°; C2-C5-C6-O7 174°; C5-C6-O7-H31 46°; C5-C6-C8-C9 110°; C17-C18-O19-H45 178°; hydrogen bond O7-H···N15 1.84 Å, 0.000
2: C1-C2-C5-C6 -167°; C2-C5-C6-O7 174°; C5-C6-O7-H31 47°; C5-C6-C8-C9 -74°; C17-C18-O19-H45 58°; hydrogen bond O7-H···N15 1.85 Å, 0.025
3: C1-C2-C5-C6 -81°; C2-C5-C6-O7 52°; C5-C6-O7-H31 169°; C5-C6-C8-C9 -86°; C17-C18-O19-H45 -64°, 0.087